Calculated enthalpies of homolysis (isolated molecules, 298.15 K, from a machine-learned potential, ±0.6 kcal/mol)

**C=CNC(C=C)c1ccc(C)cc1**

bond: radicals formed | enthalpy of homolysis (kcal/mol)
C-N: [CH]=C + C=CC([NH])c1ccc(C)cc1 | 100.4
C-N: C=C[NH] + C=C[CH]c1ccc(C)cc1 | 50.3
C-C: C=CN[CH]c1ccc(C)cc1 + [CH]=C | 81.3
C-C: C=C[CH]NC=C + Cc1cc[c]cc1 | 81.0
C-C: C=CNC(C=C)c1cc[c]cc1 + [CH3] | 103.2
C-H: [CH]=CNC(C=C)c1ccc(C)cc1 + [H] | 113.6
C-H: C=[C]NC(C=C)c1ccc(C)cc1 + [H] | 107.9
N-H: C=C[N]C(C=C)c1ccc(C)cc1 + [H] | 86.5
C-H: C=CN[C](C=C)c1ccc(C)cc1 + [H] | 74.6
C-H: C=[C]C(NC=C)c1ccc(C)cc1 + [H] | 109.4
C-H: [CH]=CC(NC=C)c1ccc(C)cc1 + [H] | 111.3
C-H: C=CNC(C=C)c1[c]cc(C)cc1 + [H] | 112.6
C-H: C=CNC(C=C)c1c[c]c(C)cc1 + [H] | 112.4
C-H: [CH2]c1ccc(C(C=C)NC=C)cc1 + [H] | 89.2

**C=CNC(C=C)c1ccc([N+](=O)[O-])cc1**

C-N: [CH]=C + C=CC([NH])c1ccc([N+](=O)[O-])cc1 | 100.9
C-N: C=C[NH] + C=C[CH]c1ccc([N+](=O)[O-])cc1 | 50.2
C-C: C=CN[CH]c1ccc([N+](=O)[O-])cc1 + [CH]=C | 79.3
C-C: C=C[CH]NC=C + O=[N+]([O-])c1cc[c]cc1 | 82.0
C-H: [CH]=CNC(C=C)c1ccc([N+](=O)[O-])cc1 + [H] | 113.9
C-H: C=[C]NC(C=C)c1ccc([N+](=O)[O-])cc1 + [H] | 108.2
N-H: C=C[N]C(C=C)c1ccc([N+](=O)[O-])cc1 + [H] | 86.8
C-H: C=CN[C](C=C)c1ccc([N+](=O)[O-])cc1 + [H] | 72.9
C-H: C=[C]C(NC=C)c1ccc([N+](=O)[O-])cc1 + [H] | 108.7
C-H: [CH]=CC(NC=C)c1ccc([N+](=O)[O-])cc1 + [H] | 111.9
C-H: C=CNC(C=C)c1[c]cc([N+](=O)[O-])cc1 + [H] | 113.5
C-H: C=CNC(C=C)c1c[c]c([N+](=O)[O-])cc1 + [H] | 115.4
C-N: C=CNC(C=C)c1cc[c]cc1 + O=[N+][O-] | 74.3